# Bond lengths and angles of Clc1ccc([C@@H]2C=C[C@H](Cl)C=C2)cc1 (computed, isolated molecules, atoms numbered as in the SMILES, hydrogens last)

| bond | length (Å) |
| --- | --- |
| Cl1-C2 | 1.732 |
| C2:C3 | 1.390 |
| C3:C4 | 1.387 |
| C4:C5 | 1.396 |
| C5-C6 | 1.520 |
| C6-C7 | 1.500 |
| C7=C8 | 1.333 |
| C8-C9 | 1.488 |
| C9-Cl10 | 1.827 |
| C9-C11 | 1.488 |
| C11=C12 | 1.333 |
| C5:C13 | 1.391 |
| C13:C14 | 1.392 |
| C14:C2 | 1.386 |
| C12-C6 | 1.500 |

| angle | value (degrees) |
| --- | --- |
| Cl1-C2-C3 | 119.5 |
| Cl1-C2-C14 | 119.4 |
| C3-C2-C14 | 121.1 |
| C2-C3-C4 | 119.2 |
| C3-C4-C5 | 120.8 |
| C4-C5-C6 | 119.8 |
| C4-C5-C13 | 119.0 |
| C6-C5-C13 | 121.2 |
| C5-C6-C7 | 110.4 |
| C5-C6-C12 | 110.1 |
| C7-C6-C12 | 112.2 |
| C6-C7-C8 | 123.9 |
| C7-C8-C9 | 122.7 |
| C8-C9-Cl10 | 108.4 |